## Geometry, calculated (isolated molecules, Å, at the energy minimum)

17
C6H8O2S
H -1.287 2.384 1.369
H 0.558 0.156 1.538
H 0.681 1.109 -1.807
H -0.245 -0.378 -1.923
C 2.272 -1.138 -1.133
O -0.781 0.949 -0.426
H -3.170 -0.304 1.515
O 2.309 -1.202 -2.343
H -1.924 -0.793 -0.525
H 2.067 -0.918 1.460
C 1.285 -0.377 0.943
C 1.243 -0.388 -0.393
H 3.026 -1.648 -0.509
C -2.393 0.367 1.184
C -1.723 0.093 0.065
S -2.129 1.765 2.204
C 0.211 0.323 -1.219
SMILES: C=C(C=O)CO/C=C\S